**Calculated heats of reaction (gas phase, 298.15 K, ±0.5 to 1.3 kcal/mol)**

| reaction | ΔH (kcal/mol) |
| --- | --- |
| O=C(O)C1CCCNC1 + chlorine, ClCl = O=C(O)C1CNCC(Cl)C1 + hydrogen chloride, Cl | -31.9 |
| O=C(O)C1CCCNC1 + methane, C = CC1CCCNC1 + formic acid, O=CO | 9.4 |
| O=C(O)C1CCCNC1 = piperidine, C1CCNCC1 + carbon dioxide, O=C=O | -5.4 |
| O=C(O)C1CCCNC1 + methylamine, CN = CNC(=O)C1CCCNC1 + water, O | -8.2 |
| O=C(O)C1CCCNC1 + methanol, CO = COC(=O)C1CCCNC1 + water, O | -4.8 |
| O=C(O)C1CCCNC1 + chlorine, ClCl = O=C(O)C1(Cl)CCCNC1 + hydrogen chloride, Cl | -29.1 |
| O=C(O)C1CCCOC1 + chlorine, ClCl = O=C(O)C1COCCC1Cl + hydrogen chloride, Cl | -30.7 |
| O=C(O)C1CCCOC1 = C1CCOCC1 + carbon dioxide, O=C=O | -6.0 |
| O=C(O)C1CCCOC1 + chlorine, ClCl = O=C(O)C1(Cl)CCCOC1 + hydrogen chloride, Cl | -28.8 |
| O=C(O)C1CCCOC1 + methanol, CO = COC(=O)C1CCCOC1 + water, O | -5.0 |
| O=C(O)C1CCCOC1 + methane, C = CC1CCCOC1 + formic acid, O=CO | 8.2 |
| O=C(O)C1CCCS1 + methylamine, CN = CNC(=O)C1CCCS1 + water, O | -8.8 |
| O=C(O)C1CCCS1 + chlorine, ClCl = O=C(O)C1CCC(Cl)S1 + hydrogen chloride, Cl | -28.4 |
| O=C(O)C1CCCS1 + methanol, CO = COC(=O)C1CCCS1 + water, O | -5.2 |
| O=C(O)C1CCCS1 + hydrogen peroxide, OO = O=C(O)C1CCCS1=O + water, O | -50.8 |
| O=C(O)C1CCCS1 = C1CCSC1 + carbon dioxide, O=C=O | -6.0 |
| O=C(O)C1CCCS1 + methane, C = CC1CCCS1 + formic acid, O=CO | 8.3 |
| O=C(O)C1CCCS1 + chlorine, ClCl = O=C(O)C1SCCC1Cl + hydrogen chloride, Cl | -29.8 |
| O=C(O)C1CCCc2onnc2C1F + chlorine, ClCl = O=C(O)C1(Cl)CCCc2onnc2C1F + hydrogen chloride, Cl | -26.5 |
| O=C(O)C1CCCc2onnc2C1F + chlorine, ClCl = O=C(O)C1CC(Cl)Cc2onnc2C1F + hydrogen chloride, Cl | -28.9 |
| O=C(O)C1CCCc2onnc2C1F + methane, C = CC1CCCc2onnc2C1F + formic acid, O=CO | 7.2 |
| O=C(O)C1CCCc2onnc2C1F + methanol, CO = COC(=O)C1CCCc2onnc2C1F + water, O | -5.4 |
| O=C(O)C1CCCc2onnc2C1F = FC1CCCCc2onnc21 + carbon dioxide, O=C=O | -7.8 |
| O=C(O)C1CCNO1 + methane, C = CC1CCNO1 + formic acid, O=CO | 5.7 |
| O=C(O)C1CCNO1 + chlorine, ClCl = O=C(O)C1(Cl)CCNO1 + hydrogen chloride, Cl | -28.2 |
| O=C(O)C1CCNO1 + methylamine, CN = CNC(=O)C1CCNO1 + water, O | -10.6 |
| O=C(O)C1CCNO1 + methanol, CO = COC(=O)C1CCNO1 + water, O | -3.6 |
| O=C(O)C1CCNO1 = C1CNOC1 + carbon dioxide, O=C=O | -4.8 |
| O=C(O)C1CCSCS1 + methylamine, CN = CNC(=O)C1CCSCS1 + water, O | -8.1 |
| O=C(O)C1CCSCS1 + chlorine, ClCl = O=C(O)C1CCSC(Cl)S1 + hydrogen chloride, Cl | -24.9 |
| O=C(O)C1CCSCS1 + hydrogen peroxide, OO = O=C(O)C1CCS(=O)CS1 + water, O | -51.2 |
| O=C(O)C1CCSCS1 + methane, C = CC1CCSCS1 + formic acid, O=CO | 6.4 |
| O=C(O)C1CCSCS1 + chlorine, ClCl = O=C(O)C1(Cl)CCSCS1 + hydrogen chloride, Cl | -25.9 |
| O=C(O)C1CCSCS1 + methanol, CO = COC(=O)C1CCSCS1 + water, O | -4.0 |
| O=C(O)C1CCSCS1 = C1CSCSC1 + carbon dioxide, O=C=O | -7.6 |
| O=C(O)C1CCSCS1 + hydrogen peroxide, OO = O=C(O)C1CCSCS1=O + water, O | -53.3 |
| O=C(O)C1CNC2CC2C1 = C1CNC2CC2C1 + carbon dioxide, O=C=O | -5.4 |
| O=C(O)C1CNC2CC2C1 + hydrogen, [H][H] = CC1CNCC(C(=O)O)C1 | -40.3 |
| O=C(O)C1CNC2CC2C1 + methanol, CO = COC(=O)C1CNC2CC2C1 + water, O | -4.9 |
| O=C(O)C1CNC2CC2C1 + hydrogen, [H][H] = CC1CCC(C(=O)O)CN1 | -41.8 |
| O=C(O)C1CNC2CC2C1 + methylamine, CN = CNC(=O)C1CNC2CC2C1 + water, O | -6.3 |
| O=C(O)C1CNC2CC2C1 + methane, C = CC1CNC2CC2C1 + formic acid, O=CO | 8.7 |
| O=C(O)C1CNC2CC2C1 + chlorine, ClCl = O=C(O)C1CNC2CC2C1Cl + hydrogen chloride, Cl | -31.4 |
| O=C(O)C1CNC2CC2C1 + chlorine, ClCl = O=C(O)C1CNC2CC2(Cl)C1 + hydrogen chloride, Cl | -30.0 |
| O=C(O)C1COCC(F)C1 + methanol, CO = COC(=O)C1COCC(F)C1 + water, O | -5.0 |
| O=C(O)C1COCC(F)C1 + methane, C = CC1COCC(F)C1 + formic acid, O=CO | 7.9 |
| O=C(O)C1COCC(F)C1 + methylamine, CN = CNC(=O)C1COCC(F)C1 + water, O | -7.1 |
| O=C(O)C1COCC(F)C1 + chlorine, ClCl = O=C(O)C1COC(Cl)C(F)C1 + hydrogen chloride, Cl | -32.7 |
| O=C(O)C1COCC(F)C1 = FC1CCCOC1 + carbon dioxide, O=C=O | -6.2 |
| O=C(O)C1COCC(F)C1 + chlorine, ClCl = O=C(O)C1CC(F)COC1Cl + hydrogen chloride, Cl | -33.6 |
| O=C(O)C1COCN1 + chlorine, ClCl = O=C(O)C1(Cl)COCN1 + hydrogen chloride, Cl | -28.1 |
| O=C(O)C1COCN1 + methylamine, CN = CNC(=O)C1COCN1 + water, O | -9.5 |
| O=C(O)C1COCN1 = C1COCN1 + carbon dioxide, O=C=O | -4.9 |
| O=C(O)C1COCN1 + chlorine, ClCl = O=C(O)C1COC(Cl)N1 + hydrogen chloride, Cl | -33.4 |
| O=C(O)C1COCN1 + methanol, CO = COC(=O)C1COCN1 + water, O | -5.0 |
| O=C(O)C1COCN1 + methane, C = CC1COCN1 + formic acid, O=CO | 8.1 |
| O=C(O)C1COCOC1CNC1(C=Nc2ncsn2)CCCC1 + methane, C = CC1COCOC1CNC1(C=Nc2ncsn2)CCCC1 + formic acid, O=CO | 7.4 |
| O=C(O)C1COCOC1CNC1(C=Nc2ncsn2)CCCC1 = C(=Nc1ncsn1)C1(NCC2CCOCO2)CCCC1 + carbon dioxide, O=C=O | -5.3 |
| O=C(O)C1COCOC1CNC1(C=Nc2ncsn2)CCCC1 + chlorine, ClCl = O=C(O)C1C(Cl)OCOC1CNC1(C=Nc2ncsn2)CCCC1 + hydrogen chloride, Cl | -28.1 |
| O=C(O)C1COCOC1CNC1(C=Nc2ncsn2)CCCC1 + methane, C = CC1OCOCC1C(=O)O + CNC1(C=Nc2ncsn2)CCCC1 | 5.4 |
| O=C(O)C1COCOC1CNC1(C=Nc2ncsn2)CCCC1 + methylamine, CN = CNC(=O)C1COCOC1CNC1(C=Nc2ncsn2)CCCC1 + water, O | -7.6 |
| O=C(O)C1COCOC1CNC1(C=Nc2ncsn2)CCCC1 + hydrogen, [H][H] = O=C(O)C1COCOC1CNC1(CNc2ncsn2)CCCC1 | -25.9 |
| O=C(O)C1COCOC1CNC1(C=Nc2ncsn2)CCCC1 + nitric acid, O[N+](=O)[O-] = O=C(O)C1COCOC1CNC1(C=Nc2nsc([N+](=O)[O-])n2)CCCC1 + water, O | -21.3 |
| O=C(O)C1COCOC1CNC1(C=Nc2ncsn2)CCCC1 + methanol, CO = COC(=O)C1COCOC1CNC1(C=Nc2ncsn2)CCCC1 + water, O | -4.2 |
| O=C(O)C1CSCO1 + chlorine, ClCl = O=C(O)C1(Cl)CSCO1 + hydrogen chloride, Cl | -28.6 |
| O=C(O)C1CSCO1 + chlorine, ClCl = O=C(O)C1CSC(Cl)O1 + hydrogen chloride, Cl | -29.9 |
| O=C(O)C1CSCO1 + methane, C = CC1CSCO1 + formic acid, O=CO | 4.4 |
| O=C(O)C1CSCO1 + methanol, CO = COC(=O)C1CSCO1 + water, O | -5.1 |
| O=C(O)C1CSCO1 = C1CSCO1 + carbon dioxide, O=C=O | -7.4 |
| O=C(O)C1CSCO1 + methylamine, CN = CNC(=O)C1CSCO1 + water, O | -10.2 |
| O=C(O)C1CSCO1 + hydrogen peroxide, OO = O=C(O)C1CS(=O)CO1 + water, O | -49.0 |